**Computed geometry (gas phase, Å, at the energy minimum)**

CN(C/C=N/O)[C@H]1CC[C@@](C#N)([N+](=O)[O-])N1, C8H13N5O3:

29
CN(C/C=N/O)[C@H]1CC[C@@](C#N)([N+](=O)[O-])N1
N -1.23 -2.19 -0.95
N -1.24 2.48 1.18
H -2.96 -2.77 -0.54
C 1.06 -1.73 -1.65
H -1.22 -0.52 0.46
H -0.20 -3.51 -2.12
H 1.41 -1.75 -2.68
N -0.52 0.19 0.59
C -0.60 1.11 1.63
H 1.15 0.76 2.82
H 2.66 0.87 0.89
N 1.03 -0.35 -1.22
H -0.79 0.28 -2.14
H 0.69 0.45 -3.11
O -2.24 -3.16 -1.04
H 0.97 2.46 2.35
O -1.18 2.76 -0.00
C 0.27 0.52 -2.11
N -2.03 0.20 3.63
C 0.86 -0.12 0.19
H 0.36 1.55 -1.78
O -1.67 3.19 2.07
H 1.54 1.91 0.01
C -1.42 0.66 2.77
C 1.61 1.10 0.72
H 1.21 -1.02 0.69
H 1.82 -2.26 -1.07
C -0.20 -2.55 -1.59
C 0.86 1.43 2.01

Rotational constants (GHz): 0.786, 0.372, 0.318

CN(C/C=N\O)[C@H]1CC[C@@](C#N)([N+](=O)[O-])N1, C8H13N5O3:

29
CN(C/C=N\O)[C@H]1CC[C@@](C#N)([N+](=O)[O-])N1
N -1.55 0.37 -0.56
H -3.25 -0.82 -0.59
C -1.37 0.20 -2.00
N 0.63 -0.57 0.06
C -0.39 0.89 1.60
O 1.89 -2.35 2.82
N 1.03 -1.91 2.08
H 2.08 0.75 -3.11
H -2.35 0.06 -2.44
H -1.78 -1.72 -0.18
H -1.11 0.23 2.08
C 1.41 -0.65 1.24
C -0.29 0.59 0.11
H -2.54 -0.65 1.00
H -1.41 2.29 -2.79
C 2.85 -0.74 0.97
C 1.02 0.57 2.10
H -0.76 -0.68 -2.24
N 3.96 -0.74 0.67
C -0.77 1.43 -2.63
O 1.23 0.48 -2.75
O -0.12 -2.30 2.00
H 1.09 0.36 3.16
H -0.67 1.92 1.79
H 0.18 1.44 -0.39
H 1.15 -0.64 -0.80
H 1.71 1.37 1.86
C -2.31 -0.77 -0.05
N 0.43 1.60 -3.01

Rotational constants (GHz): 0.826, 0.403, 0.320

CN(C/C=N/O)[C@H]1CCCCSO1, C8H16N2O2S:

29
CN(C/C=N/O)[C@H]1CCCCSO1
O 4.14 -2.13 -0.82
H 0.33 2.76 -0.56
H -0.22 2.43 1.09
H 1.98 0.99 -1.60
H 1.40 3.05 0.82
H 4.20 -2.67 -1.60
H -1.35 -2.09 0.32
C -0.75 -0.23 1.25
S -1.88 1.03 -1.23
H -1.26 0.69 1.54
H -1.98 -1.85 1.93
H -3.51 -0.07 1.08
C -1.78 -1.34 0.99
H 2.91 1.86 -0.37
C 2.30 0.97 -0.56
H -3.83 -1.68 0.44
C -3.11 -0.85 0.42
H 0.76 -0.92 -0.08
H -0.12 -0.51 2.10
H -4.01 0.09 -1.31
H -2.77 -1.10 -1.71
N 3.32 -1.07 -1.25
N 1.17 1.03 0.37
C -3.04 -0.32 -1.00
H 3.56 -0.40 0.68
O -0.46 0.18 -1.18
C 3.14 -0.24 -0.30
C 0.20 0.00 0.10
C 0.63 2.38 0.43

Rotational constants (GHz): 1.147, 0.389, 0.354

CN(C/C=N\O)[C@H]1CCCCSO1, C8H16N2O2S:

29
CN(C/C=N\O)[C@H]1CCCCSO1
C -0.39 2.47 -2.26
H 0.28 -0.14 3.00
C -0.19 -0.36 -0.31
O 3.60 -2.70 1.93
H -1.83 0.95 0.21
C -1.62 0.11 -0.46
S 0.54 2.18 -0.75
H -3.05 0.25 -2.05
H 2.27 -0.80 1.08
H -1.43 -0.10 -2.60
H -2.24 -0.72 -0.13
C 1.41 -1.48 1.08
H 0.17 2.00 -3.07
H -0.84 0.80 2.03
C -2.00 0.50 -1.89
H 0.91 1.04 1.85
C -1.83 1.99 -2.21
H 1.51 -2.10 0.19
H -2.38 2.57 -1.47
H -0.35 3.55 -2.41
N 0.14 -0.76 1.02
H -0.06 -1.24 -0.95
N 2.48 -2.97 2.73
C 0.12 0.30 2.02
H 4.29 -3.20 2.37
O 0.79 0.55 -0.89
H -2.29 2.19 -3.19
H 0.54 -2.54 2.84
C 1.45 -2.36 2.29

Rotational constants (GHz): 1.648, 0.325, 0.305

CN(C/C=N\O)c1cccc(CN)c1Br, C10H14BrN3O:

29
CN(C/C=N\O)c1cccc(CN)c1Br
H 0.08 1.67 2.64
H -2.21 1.97 0.59
H -1.10 3.30 0.88
H 2.04 -2.63 -2.91
H -2.10 -0.11 0.60
N 2.83 -2.31 -2.37
C -0.09 0.27 -0.04
Br 2.64 0.73 -0.75
C 1.25 -1.74 -0.50
C -1.05 -1.94 0.24
O -3.12 1.55 2.68
C 1.12 -0.35 -0.41
C 0.14 -2.52 -0.17
H 0.47 1.89 -1.98
H -1.27 2.12 -1.75
N -0.17 1.68 0.01
C -1.19 2.21 0.90
H 2.47 -3.46 -0.68
C 2.53 -2.41 -0.94
H -3.65 1.26 3.42
C -0.94 1.75 2.30
C -1.16 -0.55 0.29
H 0.24 -3.60 -0.21
C -0.28 2.30 -1.31
H 3.37 -1.99 -0.39
H 2.98 -1.34 -2.62
H -1.89 -2.56 0.50
N -1.81 1.44 3.18
H -0.13 3.37 -1.22

Rotational constants (GHz): 0.752, 0.304, 0.244

CN(C/C=N/O)c1cccc2c1CCC[C@H](S)C2, C14H20N2OS:

38
CN(C/C=N/O)c1cccc2c1CCC[C@H](S)C2
C 0.63 -1.11 -2.70
H 2.27 1.19 2.06
C 1.19 -0.32 0.97
C -3.03 -0.48 0.66
H -3.70 0.12 0.03
C -0.74 -0.99 -2.82
C 0.51 -0.53 -0.36
S 3.09 1.64 -2.16
H -1.23 -1.16 -3.77
O -4.97 0.05 3.67
H 3.12 -1.40 -2.36
C -1.58 1.42 0.93
N -4.61 0.19 2.32
C 1.26 -0.89 -1.48
C 3.53 0.25 -1.06
H -3.05 -1.04 2.83
C -1.50 -0.62 -1.72
H 1.77 -1.22 1.22
H -2.08 1.64 1.87
H -5.75 0.59 3.73
H -2.57 -0.50 -1.82
H 3.03 -1.78 -0.65
H 3.96 -0.20 0.97
H 4.13 1.51 0.56
H -2.07 2.01 0.13
H -3.03 -1.50 0.28
N -1.65 -0.01 0.66
C 2.13 0.89 1.02
H -0.54 1.74 1.00
H 1.23 -1.38 -3.56
H 1.66 1.74 0.51
H 4.58 0.08 -1.32
H 0.42 -0.23 1.74
C -0.88 -0.39 -0.48
C 3.50 0.63 0.42
C 2.76 -1.03 -1.40
H 1.76 1.58 -1.97
C -3.56 -0.48 2.06

Rotational constants (GHz): 0.773, 0.190, 0.169